**Enthalpies of homolysis of CSc1ccnc(C(F)(F)F)n1, calculated (isolated molecules, 298.15 K, machine-learned potential, ±2 kJ/mol)**

bond	radicals formed	enthalpy of homolysis (kJ/mol)
C-S	[CH3] (methyl radical) + FC(F)(F)c1nccc([S])n1	329
C-S	C[S] + FC(F)(F)c1n[c]ccn1	363
C-C	CSc1ccn[c]n1 + F[C](F)F	433
C-F	CSc1ccnc([C](F)F)n1 + [F] (fluorine atom)	493
C-H	[CH2]Sc1ccnc(C(F)(F)F)n1 + [H] (hydrogen atom)	400
C-H	CSc1[c]cnc(C(F)(F)F)n1 + [H] (hydrogen atom)	482
C-H	CSc1c[c]nc(C(F)(F)F)n1 + [H] (hydrogen atom)	454